Distorted molecules: computed positions (bohr) and forces (hartree/bohr, ±0.00018); atoms in the order of the SMILES, hydrogens last

# C=CCCC(=O)CC(C)=O

Energy above the relaxed shape: 0.0087 hartree

atom x y z Fx Fy Fz
C1 -3.011 -0.999 -3.255 0.0225 -0.0070 -0.0015
C2 -0.624 -1.911 -3.357 -0.0179 0.0083 -0.0023
C3 1.696 -0.320 -3.203 -0.0045 0.0215 0.0248
C4 3.501 -1.178 -1.029 -0.0170 0.0378 0.0001
C5 2.230 -1.014 1.556 0.0046 -0.0078 -0.0142
O6 1.689 -2.901 2.748 0.0010 0.0128 -0.0022
C7 1.603 1.653 2.476 0.0092 -0.0044 0.0094
C8 -1.113 2.328 2.000 -0.0376 0.0126 0.0026
C9 -3.096 0.910 3.651 0.0186 0.0033 -0.0414
O10 -1.766 3.987 0.505 0.0148 -0.0238 0.0180
H11 -4.582 -2.285 -3.389 -0.0032 0.0003 -0.0002
H12 -3.376 1.011 -3.066 0.0001 -0.0033 0.0009
H13 -0.308 -3.918 -3.600 -0.0021 -0.0024 0.0014
H14 1.142 1.693 -2.877 0.0041 -0.0143 -0.0048
H15 2.786 -0.394 -4.914 0.0037 -0.0012 -0.0101
H16 5.173 0.048 -1.106 -0.0031 -0.0036 0.0036
H17 4.005 -3.036 -1.398 0.0127 -0.0366 -0.0016
H18 2.792 3.077 1.595 0.0013 -0.0015 -0.0021
H19 1.971 1.610 4.527 -0.0045 0.0024 -0.0065
H20 -2.902 1.529 5.522 0.0028 0.0109 0.0288
H21 -2.690 -1.100 3.634 -0.0020 -0.0024 -0.0018
H22 -4.955 1.361 2.939 -0.0034 -0.0018 -0.0009

# COC(=O)[C@@H]1O[C@H]1P(C)C

Energy above the relaxed shape: 0.0096 hartree

atom x y z Fx Fy Fz
C1 -1.067 7.847 0.630 -0.0003 -0.0001 0.0006
O2 0.169 5.476 0.194 0.0008 -0.0013 -0.0002
C3 -1.411 3.512 -0.054 -0.0027 -0.0023 -0.0048
O4 -3.674 3.658 0.044 0.0003 0.0001 0.0013
C5 0.045 1.118 -0.440 -0.0181 -0.0278 -0.0190
O6 -1.255 -0.851 -2.214 0.0246 0.0317 0.0535
C7 -1.006 -1.233 0.597 -0.0031 0.0012 -0.0271
P8 0.944 -3.874 1.705 -0.0003 0.0003 -0.0003
C9 -0.811 -6.387 0.076 -0.0007 0.0003 -0.0001
C10 3.639 -3.591 -0.452 0.0005 0.0001 0.0000
H11 0.433 9.234 0.758 0.0001 -0.0001 0.0001
H12 -2.332 8.278 -0.925 -0.0002 0.0000 -0.0004
H13 -2.146 7.771 2.376 0.0002 0.0000 -0.0002
H14 2.065 1.331 -0.683 -0.0020 -0.0025 -0.0040
H15 -2.826 -1.041 1.529 0.0004 0.0001 -0.0005
H16 0.190 -8.170 0.301 0.0003 0.0000 0.0003
H17 -1.026 -5.970 -1.931 0.0002 0.0003 0.0006
H18 -2.675 -6.591 0.927 0.0002 -0.0001 0.0000
H19 3.035 -3.193 -2.379 -0.0005 0.0001 -0.0001
H20 4.929 -2.126 0.197 0.0001 0.0000 0.0000
H21 4.660 -5.377 -0.421 0.0002 -0.0002 0.0002

# NC(=O)CSCC1CC1

Energy above the relaxed shape: 0.3449 hartree

atom x y z Fx Fy Fz
N1 5.021 0.869 -1.664 0.1281 -0.0073 0.0574
C2 2.900 2.197 -1.714 0.0208 0.1082 0.0374
O3 2.511 4.407 -0.526 0.0218 -0.1038 -0.0465
C4 1.154 1.294 -3.509 -0.0486 -0.0986 0.1346
S5 0.882 -2.610 -2.879 0.0078 0.0310 -0.0015
C6 0.120 -2.509 0.563 -0.3199 -0.2563 -0.2349
C7 -2.827 -1.133 0.843 0.0638 -0.3841 -0.1091
C8 -3.120 1.091 1.388 0.0275 0.2964 0.0953
C9 -3.267 -0.787 3.501 -0.2221 0.0271 -0.1406
H10 5.590 -1.072 -2.212 -0.0392 0.0609 0.0095
H11 6.633 1.800 -0.509 -0.0630 -0.0324 -0.0398
H12 -0.639 1.610 -2.827 -0.0425 0.0179 0.0121
H13 1.098 1.482 -5.271 0.0188 0.0194 -0.1488
H14 1.009 -1.456 1.256 0.2539 0.2618 0.2015
H15 -0.244 -4.550 1.036 0.0171 0.0286 0.0063
H16 -4.384 -2.571 -0.082 0.0426 0.0465 0.0127
H17 -4.798 2.048 0.994 -0.0181 0.0223 -0.0072
H18 -1.363 2.293 1.875 -0.0319 -0.0089 -0.0255
H19 -5.256 -1.088 3.899 0.0079 -0.0060 0.0152
H20 -2.108 -0.981 4.678 0.1751 -0.0226 0.1720

# CC(=O)C/C=C\[C@@H]1CO1

Energy above the relaxed shape: 0.0871 hartree

atom x y z Fx Fy Fz
C1 2.063 -3.877 2.522 -0.0742 0.1184 -0.0105
C2 2.151 -1.620 0.569 -0.0020 -0.0380 -0.0240
O3 3.657 0.064 0.593 0.0192 0.0148 0.0251
C4 0.453 -1.779 -1.710 0.0216 -0.0384 -0.0121
C5 0.202 0.566 -3.167 0.0031 0.0209 -0.0387
C6 -1.150 2.683 -2.595 0.0222 -0.1131 0.0320
C7 -2.697 2.603 -0.301 -0.0126 0.0743 -0.0390
C8 -1.524 3.256 2.066 0.1470 0.0352 -0.0433
O9 -2.366 0.964 1.619 -0.0165 -0.1071 0.0180
H10 3.401 -3.205 3.723 0.0440 -0.0075 0.0431
H11 1.986 -5.555 1.689 0.0121 -0.0727 -0.0316
H12 0.121 -3.529 3.363 0.0214 -0.0076 -0.0018
H13 1.292 -3.289 -3.054 -0.0088 0.0207 0.0243
H14 -1.239 -2.593 -1.070 -0.0298 -0.0075 0.0041
H15 1.202 0.317 -5.028 -0.0113 0.0191 0.0194
H16 -1.409 3.935 -3.985 -0.0103 0.0556 -0.0421
H17 -4.520 3.483 -0.482 -0.0136 -0.0084 -0.0026
H18 0.780 3.624 1.930 -0.0605 -0.0149 0.0069
H19 -2.366 4.331 3.290 -0.0510 0.0562 0.0728

# C=C[C@@H](N/C=C/CCO)C1CCC1

Energy above the relaxed shape: 0.0194 hartree

atom x y z Fx Fy Fz
C1 -3.142 -0.776 -4.559 0.0522 0.0674 -0.0011
C2 -1.231 0.735 -3.804 0.0003 -0.0082 0.0015
C3 0.637 0.129 -1.685 -0.0146 0.0106 0.0113
N4 0.088 -2.151 -0.259 -0.0011 0.0073 -0.0039
C5 -1.974 -2.312 1.365 0.0112 -0.0298 0.0032
C6 -3.495 -0.458 2.131 -0.0067 -0.0103 0.0129
C7 -5.457 -0.831 4.179 0.0057 -0.0094 -0.0162
C8 -4.685 0.403 6.619 0.0145 0.0409 -0.0085
O9 -2.408 -0.570 7.671 0.0178 -0.0013 -0.0418
C10 3.319 0.008 -2.694 0.0043 -0.0046 0.0189
C11 5.582 -0.075 -0.708 -0.0258 0.0211 -0.0219
C12 7.041 1.651 -2.610 -0.0157 0.0030 0.0118
C13 4.498 2.398 -3.858 0.0027 -0.0090 -0.0179
H14 -3.485 -2.397 -3.663 -0.0146 -0.0630 0.0337
H15 -4.243 -0.240 -6.078 -0.0231 0.0089 -0.0281
H16 -0.821 2.543 -4.720 -0.0052 -0.0061 -0.0008
H17 0.500 1.704 -0.277 0.0042 -0.0076 -0.0100
H18 0.577 -3.738 -1.173 -0.0020 -0.0047 0.0014
H19 -2.205 -4.253 2.170 0.0010 0.0187 -0.0077
H20 -3.280 1.376 1.342 -0.0009 0.0146 -0.0046
H21 -7.235 -0.017 3.475 0.0013 -0.0037 0.0079
H22 -5.709 -2.863 4.580 -0.0015 0.0064 -0.0059
H23 -4.498 2.535 6.269 -0.0007 -0.0250 0.0053
H24 -6.145 0.180 7.969 -0.0117 -0.0040 0.0174
H25 -1.218 -0.658 6.166 -0.0241 0.0005 0.0348
H26 3.415 -1.617 -3.953 0.0039 -0.0002 -0.0048
H27 6.335 -1.889 -0.256 0.0060 -0.0104 0.0044
H28 4.949 0.935 0.998 0.0071 -0.0035 -0.0049
H29 8.172 0.565 -3.881 0.0085 -0.0076 -0.0070
H30 8.135 3.162 -1.802 0.0060 0.0051 0.0015
H31 3.717 4.098 -3.014 -0.0013 0.0018 -0.0001
H32 4.416 2.526 -5.970 0.0023 0.0021 0.0194

# N[C@@H](O)CF

Energy above the relaxed shape: 0.1909 hartree

atom x y z Fx Fy Fz
N1 1.936 -1.367 1.432 0.0681 -0.0412 0.0305
C2 0.447 0.333 0.372 0.0656 0.1743 -0.0019
O3 1.331 1.383 -2.092 0.1056 -0.0741 0.0404
C4 -1.830 -0.536 -0.471 -0.1209 0.2731 0.3001
F5 -3.420 1.361 -1.328 0.0085 0.0141 -0.0279
H6 2.243 -2.736 0.208 0.0009 -0.0287 -0.0137
H7 3.757 -0.851 1.953 -0.0272 0.0077 -0.0035
H8 0.702 2.486 1.825 -0.0275 -0.0685 -0.0381
H9 0.311 2.460 -2.856 -0.0697 0.0640 -0.0337
H10 -2.102 -1.839 -1.317 -0.0420 -0.3013 -0.1967
H11 -3.142 -0.699 1.737 0.0386 -0.0194 -0.0554